Conformers, calculated (isolated molecules, atoms numbered as in the SMILES, hydrogens last, machine-learned potential, ±0.004 eV):

CCOC(=S)CCC(=O)O

conformer,shape,energy above the lowest (eV)
1,C1-C2-O3-C4 -178°; C2-O3-C4-S5 -1°; O3-C4-C6-C7 -163°; C4-C6-C7-C8 68°; C6-C7-C8-O9 14°,0.000
2,C1-C2-O3-C4 -180°; C2-O3-C4-S5 0°; O3-C4-C6-C7 -79°; C4-C6-C7-C8 178°; C6-C7-C8-O9 -2°,0.055
3,C1-C2-O3-C4 179°; C2-O3-C4-S5 3°; O3-C4-C6-C7 24°; C4-C6-C7-C8 62°; C6-C7-C8-O9 6°,0.061
4,C1-C2-O3-C4 86°; C2-O3-C4-S5 2°; O3-C4-C6-C7 82°; C4-C6-C7-C8 -177°; C6-C7-C8-O9 0°,0.078
5,C1-C2-O3-C4 -85°; C2-O3-C4-S5 -2°; O3-C4-C6-C7 76°; C4-C6-C7-C8 -177°; C6-C7-C8-O9 1°,0.082

N[C@@H](C(=O)NCc1ccccc1)C1CCC1

conformer,shape,energy above the lowest (eV)
1,H17-N1-C2-C3 -163°; N1-C2-C3-O4 -159°; C2-C3-N5-C6 -179°; C3-N5-C6-C7 94°; N5-C6-C7-C8 111°,0.000
2,H17-N1-C2-C3 77°; N1-C2-C3-O4 -157°; C2-C3-N5-C6 169°; C3-N5-C6-C7 -91°; N5-C6-C7-C8 -107°,0.024
3,H17-N1-C2-C3 156°; N1-C2-C3-O4 172°; C2-C3-N5-C6 -175°; C3-N5-C6-C7 93°; N5-C6-C7-C8 108°,0.031
4,H17-N1-C2-C3 78°; N1-C2-C3-O4 -161°; C2-C3-N5-C6 -180°; C3-N5-C6-C7 93°; N5-C6-C7-C8 -72°,0.033
5,H17-N1-C2-C3 69°; N1-C2-C3-O4 33°; C2-C3-N5-C6 -165°; C3-N5-C6-C7 89°; N5-C6-C7-C8 -73°,0.056

COC[C@@H]1C=C(c2ccc(C#N)cc2)C1

conformer,shape,energy above the lowest (eV)
1,C1-O2-C3-C4 -180°; O2-C3-C4-C5 171°; C5-C6-C7-C8 179°,0.000
2,C1-O2-C3-C4 179°; O2-C3-C4-C5 49°; C5-C6-C7-C8 1°,0.025
3,C1-O2-C3-C4 78°; O2-C3-C4-C5 167°; C5-C6-C7-C8 -177°,0.053
4,C1-O2-C3-C4 -93°; O2-C3-C4-C5 53°; C5-C6-C7-C8 -178°,0.072

O=C1N[C@@H](Oc2ccccc2)[C@@H]1CF

conformer,shape,energy above the lowest (eV)
1,N3-C4-O5-C6 -76°; C4-O5-C6-C7 180°; C4-C12-C13-F14 -45°,0.000
2,N3-C4-O5-C6 -175°; C4-O5-C6-C7 168°; C4-C12-C13-F14 76°,0.016
3,N3-C4-O5-C6 -179°; C4-O5-C6-C7 178°; C4-C12-C13-F14 -40°,0.026
4,N3-C4-O5-C6 -75°; C4-O5-C6-C7 0°; C4-C12-C13-F14 74°,0.028

O=C1N[C@@H](Oc2ccccc2)[C@H]1CF

conformer,shape,energy above the lowest (eV)
1,N3-C4-O5-C6 -79°; C4-O5-C6-C7 -175°; C4-C12-C13-F14 -81°,0.000
2,N3-C4-O5-C6 -74°; C4-O5-C6-C7 179°; C4-C12-C13-F14 -83°,0.001
3,N3-C4-O5-C6 -164°; C4-O5-C6-C7 159°; C4-C12-C13-F14 -88°,0.004

C=C[C@@H](CC(C)=O)C[C@@H](C=C)S(C)(=O)=O

conformer,shape,energy above the lowest (eV)
1,C1-C2-C3-C4 121°; C2-C3-C4-C5 -168°; C3-C4-C5-C6 -173°; C2-C3-C8-C9 67°; C3-C8-C9-C10 62°,0.000
2,C1-C2-C3-C4 111°; C2-C3-C4-C5 -67°; C3-C4-C5-C6 121°; C2-C3-C8-C9 61°; C3-C8-C9-C10 73°,0.043
3,C1-C2-C3-C4 117°; C2-C3-C4-C5 -169°; C3-C4-C5-C6 -164°; C2-C3-C8-C9 -57°; C3-C8-C9-C10 109°,0.054
4,C1-C2-C3-C4 115°; C2-C3-C4-C5 62°; C3-C4-C5-C6 -177°; C2-C3-C8-C9 63°; C3-C8-C9-C10 66°,0.065
5,C1-C2-C3-C4 117°; C2-C3-C4-C5 62°; C3-C4-C5-C6 -179°; C2-C3-C8-C9 62°; C3-C8-C9-C10 71°,0.101